Relaxed molecules: computed positions (Å); atoms in no particular order

Positions:
F1 -1.126 0.386 -3.377
C2 0.573 1.587 2.032
C3 1.911 -0.306 1.385
C4 1.663 0.752 2.251
H5 0.376 2.411 2.703
H6 -1.828 0.690 -1.010
C7 -0.024 0.302 0.079
H8 2.756 -0.958 1.552
H9 0.495 -0.117 -2.517
H10 2.316 0.924 3.096
O11 -2.434 -1.663 -0.617
O12 -0.626 -2.180 -1.846
C13 -1.295 -1.369 -1.260
N14 -0.212 0.584 -2.291
C15 1.070 -0.534 0.302
C16 -0.924 0.097 -1.119
C17 -0.266 1.364 0.947
H18 -2.573 -2.614 -0.718
H19 -1.110 2.017 0.771
H20 1.257 -1.368 -0.363

Bonds of each atom but hydrogen, with their lengths:
F1: N14 1.433
C2: C4 1.390, H5 1.081, C17 1.390
C3: C4 1.390, H8 1.080, C15 1.390
C4: C2 1.390, C3 1.390, H10 1.082
C7: C15 1.395, C16 1.512, C17 1.393
O11: C13 1.341, H18 0.966
O12: C13 1.204
C13: O11 1.341, O12 1.204, C16 1.519
N14: F1 1.433, H9 1.021, C16 1.455
C15: C3 1.390, C7 1.395, H20 1.083
C16: H6 1.087, C7 1.512, C13 1.519, N14 1.455
C17: C2 1.390, C7 1.393, H19 1.082

Double bond: O12=C13
Aromatic bonds: C2:C4, C2:C17, C3:C4, C3:C15, C7:C15, C7:C17

C16 [C@H]: H6, N14, C7 anticlockwise seen from C13

SMILES: O=C(O)[C@H](NF)c1ccccc1

Atoms in the order of the SMILES: O12, C13, O11, C16, N14, F1, C7, C17, C2, C4, C3, C15


Positions:
C1 0.198 0.143 2.022
C2 -0.504 -0.273 -2.745
C3 -0.612 0.689 -1.643
H4 0.012 -0.573 2.819
C5 -0.809 0.017 0.870
H6 -1.273 -0.305 -3.506
H7 0.050 -1.187 -2.573
O8 0.283 0.919 -2.729
C9 1.313 0.394 -0.058
H10 1.927 -1.051 1.400
C11 0.006 0.418 -0.332
H12 -1.480 1.342 -1.638
S13 -1.380 -1.701 0.574
H14 2.082 0.605 -0.786
H15 0.113 1.148 2.437
H16 2.338 0.598 1.849
C17 1.578 -0.015 1.365
H18 -2.147 -1.803 1.666
H19 -1.694 0.635 1.008

Bonds of each atom but hydrogen, with their lengths:
C1: H4 1.087, C5 1.535, H15 1.091, C17 1.537
C2: C3 1.467, H6 1.082, H7 1.083, O8 1.428
C3: C2 1.467, O8 1.426, C11 1.474, H12 1.086
C5: C1 1.535, C11 1.507, S13 1.834, H19 1.088
O8: C2 1.428, C3 1.426
C9: C11 1.336, H14 1.080, C17 1.504
C11: C3 1.474, C5 1.507, C9 1.336
S13: C5 1.834, H18 1.338
C17: C1 1.537, C9 1.504, H10 1.094, H16 1.090

Double bond: C9=C11

SMILES: S[C@H]1CCC=C1[C@@H]1CO1

Atoms in the order of the SMILES: S13, C5, C1, C17, C9, C11, C3, C2, O8